Calculated bonds broken and formed (isolated molecules, 298.15 K, bond dissociation enthalpies in kcal/mol, from a machine-learned potential, ±0.5 kcal/mol)

NCc1cscc1CN + hydrogen chloride, Cl → NCc1csc(Cl)c1CN + hydrogen, [H][H]; broken C-H in NCc1cscc1CN 117.3, Cl-H in hydrogen chloride, Cl 103.0; formed C-Cl in NCc1csc(Cl)c1CN 98.5, H-H in hydrogen, [H][H] 104.1; ΔH 220.3 - 202.6 = 17.7 kcal/mol

Nc1cscc1CO + chloromethane, CCl → methane, C + Nc1cscc1C(O)Cl; broken H-C in Nc1cscc1CO 86.5, C-Cl in chloromethane, CCl 83.6; formed H-C in methane, C 104.7, C-Cl in Nc1cscc1C(O)Cl 75.2; ΔH 170.1 - 179.9 = -9.8 kcal/mol